**Electron affinities of radicals (computed, gas phase, 298.15 K, machine-learned potential, ±2 kJ/mol)**

radical	anion	electron affinity (kJ/mol)
[CH2]C(=O)NCN=CCO	[CH2-]C(=O)NCN=CCO	185.3
CC(=O)[N]CN=CCO	CC(=O)[N-]CN=CCO	294.3